Calculated electron affinities of radicals (isolated molecules, 298.15 K, ±0.5 kcal/mol):

{"radical": "C=CC[C](C=O)C(N)=O", "anion": "C=CC[C-](C=O)C(N)=O", "electron_affinity_kcal_per_mol": 64.2}
{"radical": "C=CCC(C=O)C([NH])=O", "anion": "C=CCC(C=O)C([NH-])=O", "electron_affinity_kcal_per_mol": 77.5}